Computed enthalpies of isomers of C6H8O (isolated molecules, 298.15 K, from a machine-learned potential, ±0.7 kJ/mol)

isomer: relative enthalpy (kJ/mol)
- C[C@@H]1C=C1[C@H]1CO1: 0.2
- C[C@@H]1C=C1[C@@H]1CO1: 0.0